Conformers, computed (isolated molecules, atoms numbered as in the SMILES, hydrogens last, from a machine-learned potential, ±0.1 kcal/mol)

CC(=O)C/N=C/CO:

conformer,shape,ΔE (kcal/mol)
1,C1-C2-C4-N5 -30°; C2-C4-N5-C6 -125°; N5-C6-C7-O8 -1°; C6-C7-O8-H17 2°; hydrogen bond O8-H···N5 2.04 Å,0.00
2,C1-C2-C4-N5 157°; C2-C4-N5-C6 75°; N5-C6-C7-O8 -1°; C6-C7-O8-H17 3°; hydrogen bond O8-H···N5 2.03 Å,0.74
3,C1-C2-C4-N5 32°; C2-C4-N5-C6 129°; N5-C6-C7-O8 128°; C6-C7-O8-H17 -67°,3.13
4,C1-C2-C4-N5 -157°; C2-C4-N5-C6 -85°; N5-C6-C7-O8 -118°; C6-C7-O8-H17 56°,3.43

O=C=C/C=C/[SiH3]:

conformer,shape,ΔE (kcal/mol)
1,C2-C3-C4-C5 180°,0.00
2,C2-C3-C4-C5 0°,1.34

O=C=C/C=C\[SiH3]:

conformer,shape,ΔE (kcal/mol)
1,C2-C3-C4-C5 179°,0.00
2,C2-C3-C4-C5 30°,2.23

C#C/C=C(/[C@]1(C)Oc2oc(C(C)(C)C)nc2S1)[Si](C)(C)C:

conformer,shape,ΔE (kcal/mol)
1,C3-C4-C5-C6 -15°; O9-C10-C11-C12 -178°; C3-C4-Si18-C19 180°,0.00
2,C3-C4-C5-C6 120°; O9-C10-C11-C12 176°; C3-C4-Si18-C19 -176°,0.26
3,C3-C4-C5-C6 -115°; O9-C10-C11-C12 -179°; C3-C4-Si18-C19 172°,1.63
4,C3-C4-C5-C6 112°; O9-C10-C11-C12 -60°; C3-C4-Si18-C19 59°,1.67

CN(C)[C@]12CCC[C@]1(C(=O)Nc1nsc(P(C)C)n1)N[C@H](Br)N2:

conformer,shape,ΔE (kcal/mol)
1,C1-N2-C4-C5 156°; C7-C8-C9-O10 124°; C8-C9-N11-C12 -9°; C9-N11-C12-N13 155°; S14-C15-P16-C17 -132°; hydrogen bond N20-H···N19 2.17 Å,0.00
2,C1-N2-C4-C5 -83°; C7-C8-C9-O10 78°; C8-C9-N11-C12 177°; C9-N11-C12-N13 -12°; S14-C15-P16-C17 23°,1.36
3,C1-N2-C4-C5 154°; C7-C8-C9-O10 110°; C8-C9-N11-C12 -177°; C9-N11-C12-N13 -20°; S14-C15-P16-C17 127°,2.47
4,C1-N2-C4-C5 -46°; C7-C8-C9-O10 -35°; C8-C9-N11-C12 175°; C9-N11-C12-N13 -3°; S14-C15-P16-C17 -118°; hydrogen bond N11-H···N23 1.90 Å,3.06
5,C1-N2-C4-C5 -79°; C7-C8-C9-O10 130°; C8-C9-N11-C12 -170°; C9-N11-C12-N13 -146°; S14-C15-P16-C17 -133°,3.27

CN(C)[C@]12CCC[C@@]1(C(=O)Nc1nsc(P(C)C)n1)N[C@H](Br)N2:

conformer,shape,ΔE (kcal/mol)
1,C1-N2-C4-C5 -165°; C7-C8-C9-O10 -40°; C8-C9-N11-C12 175°; C9-N11-C12-N13 8°; S14-C15-P16-C17 -120°; hydrogen bond N11-H···N20 2.15 Å,0.00
2,C1-N2-C4-C5 -164°; C7-C8-C9-O10 -38°; C8-C9-N11-C12 172°; C9-N11-C12-N13 175°; S14-C15-P16-C17 -133°; hydrogen bond N11-H···N20 2.13 Å,0.81
3,C1-N2-C4-C5 -67°; C7-C8-C9-O10 -28°; C8-C9-N11-C12 174°; C9-N11-C12-N13 -8°; S14-C15-P16-C17 -131°,1.67
4,C1-N2-C4-C5 -71°; C7-C8-C9-O10 -32°; C8-C9-N11-C12 175°; C9-N11-C12-N13 -14°; S14-C15-P16-C17 -26°,2.02